**Calculated heats of reaction (gas phase, 298.15 K, machine-learned potential, ±0.03 eV)**

{"reaction": "COC(=O)CC(=O)C=CCCN + C (methane) → C=CCCN + COC(=O)CC(C)=O", "delta_h_ev": 0.269}